Reaction energies (computed, isolated molecules, 298.15 K, ±0.5 kcal/mol)

reaction: type; heat of reaction (kcal/mol)
- BCCOC + chlorine (ClCl) -> BCCOCCl + hydrogen chloride (Cl): chlorination of a saturated carbon; -32.5
- BCCOC + chlorine (ClCl) -> BCC(Cl)OC + hydrogen chloride (Cl): chlorination of a saturated carbon; -35.3
- BCCc1ccccc1 + chlorine (ClCl) -> BC(Cl)Cc1ccccc1 + hydrogen chloride (Cl): chlorination of a saturated carbon; -32.3
- BCCc1ccccc1 + methane (C) -> BCC + toluene (Cc1ccccc1): exchange of groups with methane; 3.1
- BCN(C)C + chlorine (ClCl) -> BCN(C)CCl + hydrogen chloride (Cl): chlorination of a saturated carbon; -34.6
- BCNC(C)=O + methane (C) -> BCNC=O + ethane (CC): exchange of groups with methane; 8.7
- BCOc1ccccc1 + nitric acid (O[N+](=O)[O-]) -> BCOc1ccc([N+](=O)[O-])cc1 + water (O): nitration of the aromatic ring with nitric acid; -31.7